## Computed conformers (gas phase, atoms numbered as in the SMILES, hydrogens last, ±0.4 kJ/mol)

### C/C(Cl)=N/O

conformer	shape	relative energy (kJ/mol)
1	C2-N4-O5-H9 180°	0.00
2	C2-N4-O5-H9 0°	5.95

### C/C(F)=N/O

conformer	shape	relative energy (kJ/mol)
1	C2-N4-O5-H9 -180°	0.00
2	C2-N4-O5-H9 0°	16.88

### C/C(S)=N\O

conformer	shape	relative energy (kJ/mol)
1	C1-C2-S3-H9 179°; C2-N4-O5-H10 -180°	0.00
2	C1-C2-S3-H9 1°; C2-N4-O5-H10 180°	7.01

### CC/C(=N/O)C(C)=O

conformer	shape	relative energy (kJ/mol)
1	C1-C2-C3-N4 116°; C3-N4-O5-H14 -179°; C2-C3-C6-C7 143°	0.00
2	C1-C2-C3-N4 -120°; C3-N4-O5-H14 178°; C2-C3-C6-C7 -119°	1.18
3	C1-C2-C3-N4 0°; C3-N4-O5-H14 -178°; C2-C3-C6-C7 118°	2.33
4	C1-C2-C3-N4 -109°; C3-N4-O5-H14 -179°; C2-C3-C6-C7 108°	3.49

### CC/C(=N/O)OC(C)=O

conformer	shape	relative energy (kJ/mol)
1	C1-C2-C3-N4 -119°; C3-N4-O5-H15 -177°; C2-C3-O6-C7 -111°; C3-O6-C7-C8 -169°	0.00
2	C1-C2-C3-N4 -118°; C3-N4-O5-H15 177°; C2-C3-O6-C7 104°; C3-O6-C7-C8 170°	1.33

### CC/C(=N/O)c1ccc(N)cc1

conformer	shape	relative energy (kJ/mol)
1	C1-C2-C3-N4 -117°; C3-N4-O5-H18 176°; C2-C3-C6-C7 43°; C8-C9-N10-H21 27°	0.00
2	C1-C2-C3-N4 -113°; C3-N4-O5-H18 176°; C2-C3-C6-C7 45°; C8-C9-N10-H21 27°	0.06
3	C1-C2-C3-N4 -116°; C3-N4-O5-H18 176°; C2-C3-C6-C7 -135°; C8-C9-N10-H21 25°	0.30
4	C1-C2-C3-N4 84°; C3-N4-O5-H18 176°; C2-C3-C6-C7 -151°; C8-C9-N10-H21 -157°	5.69